Geometry, computed (isolated molecules, Å, at the energy minimum)

C1CO[C@H]2C[C@@H]3CNC[C@@]32C1, C9H15NO:

26
C9H15NO
C -0.3432 1.1721 2.1029
C 0.4441 2.2455 1.3796
O 1.4013 1.6417 0.5313
C 0.8323 0.9251 -0.5511
C 1.7376 -0.2827 -0.8218
C 0.7252 -1.1998 -0.0908
C 0.1374 -2.2903 -0.9634
N -0.5334 -1.5077 -2.0026
C -1.2400 -0.4448 -1.2879
C -0.3161 -0.0330 -0.1325
C -1.1362 0.3666 1.0840
H 0.3645 0.5371 2.6393
H -1.0135 1.6194 2.8387
H 1.0076 2.8682 2.0714
H -0.2278 2.8939 0.8012
H 0.6112 1.6088 -1.3784
H 1.8187 -0.5322 -1.8764
H 2.7215 -0.1840 -0.3711
H 1.0348 -1.5338 0.8967
H 0.8948 -2.9401 -1.4028
H -0.5569 -2.9081 -0.3763
H -1.1627 -2.0691 -2.5584
H -1.4683 0.3877 -1.9557
H -2.1843 -0.7972 -0.8488
H -1.9731 0.9842 0.7392
H -1.5756 -0.5274 1.5340

Rotational constants (GHz): 2.211, 0.958, 0.828

N[C@H](C(=O)NCCF)C1CC1, C7H13FN2O:

24
C7H13FN2O
N -1.0612 1.4444 1.3008
C -1.1891 0.4579 0.2295
C -0.3602 -0.7884 0.5212
O -0.5902 -1.8504 -0.0370
N 0.6497 -0.6095 1.3998
C 1.6194 -1.6509 1.6366
C 2.7138 -1.6579 0.5985
F 3.4369 -0.4732 0.6864
C -0.7064 1.0672 -1.0612
C -1.1711 0.4847 -2.3576
C -1.6936 1.8226 -1.9104
H -1.6263 1.1858 2.0990
H -1.3938 2.3415 0.9728
H -2.2128 0.1015 0.0765
H 0.7921 0.3278 1.7389
H 1.1042 -2.6103 1.6055
H 2.0529 -1.5131 2.6257
H 3.4059 -2.4823 0.7661
H 2.2946 -1.7203 -0.4041
H 0.3042 1.4532 -1.0205
H -0.4720 0.4630 -3.1786
H -1.8329 -0.3655 -2.2991
H -1.3490 2.7039 -2.4286
H -2.7150 1.8680 -1.5601

Rotational constants (GHz): 1.700, 0.600, 0.577

BCCC, C3H9B:

13
C3H9B
B 1.1818 -1.0182 -0.9312
C -0.1427 -0.2108 -0.9876
C -0.3515 0.8696 0.0694
C -0.5437 0.2687 1.4546
H 1.3046 -2.0207 -1.5648
H 2.1213 -0.6150 -0.3138
H -1.0153 -0.8665 -1.0601
H -0.0768 0.2477 -1.9904
H -1.2167 1.4856 -0.1826
H 0.5145 1.5346 0.0788
H -1.4071 -0.3976 1.4706
H 0.3306 -0.3151 1.7471
H -0.6991 1.0377 2.2101

Rotational constants (GHz): 14.062, 4.866, 4.215

COC(=O)c1cccc(-c2ccccc2)c1SC, C15H14O2S:

32
C15H14O2S
C -0.1990 -3.2322 3.6904
O -0.5945 -2.2612 2.7151
C -0.8705 -2.7718 1.5084
O -0.8957 -3.9519 1.2665
C -1.2065 -1.7028 0.5227
C -2.4153 -1.8286 -0.1534
C -2.7926 -0.8694 -1.0812
C -1.9621 0.2168 -1.3139
C -0.7425 0.3637 -0.6465
C 0.0579 1.5806 -0.9264
C 0.4673 2.4229 0.1095
C 1.1950 3.5733 -0.1664
C 1.5243 3.8983 -1.4793
C 1.1116 3.0711 -2.5174
C 0.3792 1.9214 -2.2415
C -0.3398 -0.6300 0.2650
S 1.2562 -0.6305 1.0490
C 2.3515 -0.4848 -0.3804
H -0.0325 -2.6748 4.6047
H 0.7138 -3.7284 3.3700
H -0.9822 -3.9733 3.8248
H -3.0410 -2.6861 0.0498
H -3.7303 -0.9604 -1.6100
H -2.2623 0.9878 -2.0107
H 0.2159 2.1706 1.1297
H 1.5021 4.2194 0.6439
H 2.0942 4.7920 -1.6906
H 1.3615 3.3167 -3.5399
H 0.0682 1.2707 -3.0484
H 2.3682 0.5231 -0.7841
H 2.0589 -1.1970 -1.1479
H 3.3412 -0.7454 -0.0112

Rotational constants (GHz): 0.772, 0.252, 0.213